Vibrations (calculated, isolated molecules, harmonic):

**O=[N+]([O-])[C@@H]1C[C@H]1Oc1ccccc1, C9H9NO3**

Vibrational wavenumbers, cm⁻¹: 40, 43, 72, 96, 206, 226, 264, 324, 388, 419, 472, 500, 519, 597, 622, 692, 702, 728, 766, 794, 834, 858, 904, 916, 946, 981, 1000, 1001, 1017, 1035, 1047, 1079, 1102, 1107, 1135, 1171, 1191, 1198, 1227, 1275, 1309, 1329, 1358, 1403, 1416, 1479, 1493, 1532, 1602, 1641, 1653, 3164, 3164, 3188, 3195, 3207, 3213, 3218, 3248, 3269
Zero-point energy: 446.0 kJ/mol
Entropy at 298.15 K (vibrations below 60 cm^-1 counted as 60): 436.1 J/(mol K)
Rotational constants (GHz): 1.733, 0.463, 0.392

**O=[N+]([O-])[C@@H]1C[C@@H]1[SiH3], C3H7NO2Si**

Vibrational wavenumbers, cm⁻¹: 64, 143, 209, 237, 304, 361, 487, 583, 658, 697, 710, 777, 843, 875, 932, 954, 965, 971, 985, 1028, 1088, 1126, 1147, 1212, 1313, 1367, 1416, 1483, 1607, 2238, 2271, 2286, 3150, 3157, 3243, 3251
Zero-point energy: 264.0 kJ/mol
Entropy at 298.15 K (vibrations below 60 cm^-1 counted as 60): 356.9 J/(mol K)
Rotational constants (GHz): 3.769, 1.713, 1.374